Conformers (computed, gas phase, atoms numbered as in the SMILES, hydrogens last, machine-learned potential, ±0.1 kcal/mol)

**CC(=O)C/C=C/C=C\C=C\C(F)F**

conformer  shape                                                                                           ΔE (kcal/mol)
1          C1-C2-C4-C5 168°; C2-C4-C5-C6 -128°; C5-C6-C7-C8 -179°; C7-C8-C9-C10 179°; C9-C10-C11-F12 120°  0.00
2          C1-C2-C4-C5 -82°; C2-C4-C5-C6 115°; C5-C6-C7-C8 -179°; C7-C8-C9-C10 179°; C9-C10-C11-F12 121°   0.10
3          C1-C2-C4-C5 69°; C2-C4-C5-C6 105°; C5-C6-C7-C8 -180°; C7-C8-C9-C10 179°; C9-C10-C11-F12 120°    0.68
4          C1-C2-C4-C5 -83°; C2-C4-C5-C6 -22°; C5-C6-C7-C8 -180°; C7-C8-C9-C10 179°; C9-C10-C11-F12 119°   0.74
5          C1-C2-C4-C5 178°; C2-C4-C5-C6 116°; C5-C6-C7-C8 45°; C7-C8-C9-C10 -174°; C9-C10-C11-F12 121°    1.25

**CC(=O)CC#CCCC(=O)O**

conformer  shape                                                                      ΔE (kcal/mol)
1          C1-C2-C4-C5 -43°; C6-C7-C8-C9 65°; C7-C8-C9-O10 14°; C8-C9-O11-H21 -179°   0.00
2          C1-C2-C4-C5 36°; C6-C7-C8-C9 66°; C7-C8-C9-O10 15°; C8-C9-O11-H21 -178°    0.20
3          C1-C2-C4-C5 40°; C6-C7-C8-C9 -179°; C7-C8-C9-O10 2°; C8-C9-O11-H21 -180°   0.69
4          C1-C2-C4-C5 39°; C6-C7-C8-C9 -179°; C7-C8-C9-O10 -1°; C8-C9-O11-H21 -180°  0.76
5          C1-C2-C4-C5 36°; C6-C7-C8-C9 69°; C7-C8-C9-O10 20°; C8-C9-O11-H21 -178°    0.93

**C(=N/[C@@H]1CC[C@@H]2CC[C@@H]21)/c1nnno1**

conformer  shape                                  ΔE (kcal/mol)
1          C1-N2-C3-C4 -91°; N2-C1-C10-N11 9°     0.00
2          C1-N2-C3-C4 -150°; N2-C1-C10-N11 -14°  0.31
3          C1-N2-C3-C4 -93°; N2-C1-C10-N11 -173°  0.49
4          C1-N2-C3-C4 -163°; N2-C1-C10-N11 -5°   2.50

**C(=N/[C@@H]1CC[C@H]2CC[C@H]21)/c1nnno1**

conformer  shape                                  ΔE (kcal/mol)
1          C1-N2-C3-C4 -158°; N2-C1-C10-N11 -12°  0.00
2          C1-N2-C3-C4 -97°; N2-C1-C10-N11 15°    0.38
3          C1-N2-C3-C4 -152°; N2-C1-C10-N11 -15°  2.64

**CN(C[N+](=O)[O-])C(=O)CC(F)(F)F**

conformer  shape                                                                                         ΔE (kcal/mol)
1          C1-N2-C3-N4 77°; N2-C3-N4-O5 3°; C1-N2-C7-O8 -168°; N2-C7-C9-C10 88°; C7-C9-C10-F11 56°       0.00
2          C1-N2-C3-N4 79°; N2-C3-N4-O5 21°; C1-N2-C7-O8 8°; N2-C7-C9-C10 -82°; C7-C9-C10-F11 -173°      0.48
3          C1-N2-C3-N4 77°; N2-C3-N4-O5 -178°; C1-N2-C7-O8 -167°; N2-C7-C9-C10 177°; C7-C9-C10-F11 -61°  0.64
4          C1-N2-C3-N4 80°; N2-C3-N4-O5 -178°; C1-N2-C7-O8 -167°; N2-C7-C9-C10 -92°; C7-C9-C10-F11 -56°  0.75

**C=Cc1cc(CN)cc(NO)n1**

conformer  shape                                                                                                                         ΔE (kcal/mol)
1          C1-C2-C3-C4 179°; C4-C5-C6-N7 160°; C5-C6-N7-H19 -68°; C8-C9-N10-O11 34°; C9-N10-O11-H23 -122°                                0.00
2          C1-C2-C3-C4 179°; C4-C5-C6-N7 34°; C5-C6-N7-H19 -175°; C8-C9-N10-O11 32°; C9-N10-O11-H23 -125°                                0.02
3          C1-C2-C3-C4 -180°; C4-C5-C6-N7 86°; C5-C6-N7-H19 58°; C8-C9-N10-O11 -31°; C9-N10-O11-H23 124°                                 0.20
4          C1-C2-C3-C4 176°; C4-C5-C6-N7 41°; C5-C6-N7-H19 69°; C8-C9-N10-O11 168°; C9-N10-O11-H23 7°; hydrogen bond O11-H···N12 1.89 Å  0.88
5          C1-C2-C3-C4 -12°; C4-C5-C6-N7 -91°; C5-C6-N7-H19 58°; C8-C9-N10-O11 -31°; C9-N10-O11-H23 125°                                 0.97